**Conformers of COC(=O)/C=C/C(=O)OCCl (calculated, isolated molecules, atoms numbered as in the SMILES, hydrogens last, from a machine-learned potential, ±0.4 kJ/mol)**

| conformer | shape | energy above the lowest (kJ/mol) |
| --- | --- | --- |
| 1 | C1-O2-C3-O4 0°; O2-C3-C5-C6 179°; C5-C6-C7-O8 0°; C6-C7-O9-C10 -178°; C7-O9-C10-Cl11 84° | 0.00 |
| 2 | C1-O2-C3-O4 0°; O2-C3-C5-C6 1°; C5-C6-C7-O8 176°; C6-C7-O9-C10 177°; C7-O9-C10-Cl11 -84° | 3.85 |
| 3 | C1-O2-C3-O4 0°; O2-C3-C5-C6 180°; C5-C6-C7-O8 1°; C6-C7-O9-C10 180°; C7-O9-C10-Cl11 180° | 6.67 |
| 4 | C1-O2-C3-O4 0°; O2-C3-C5-C6 180°; C5-C6-C7-O8 -179°; C6-C7-O9-C10 180°; C7-O9-C10-Cl11 179° | 7.96 |